A distorted molecule, computed positions (Å) and forces (eV/Å, ±0.009). Atoms in the order of the SMILES, hydrogens last

# C=C/C=C\[C@H]1C[C@@H]1COC

Energy above the relaxed shape: 1.03 eV

atom x y z Fx Fy Fz
C1 -3.66 -0.37 0.78 -6.70 -0.09 0.11
C2 -2.37 -0.43 0.76 1.31 0.49 0.24
C3 -1.69 -1.48 0.14 1.60 -1.22 -0.99
C4 -0.36 -1.60 0.00 0.62 0.45 -0.02
C5 0.65 -0.62 0.44 -1.32 0.21 2.05
C6 2.06 -1.09 0.76 0.58 0.20 2.03
C7 1.77 -0.25 -0.44 1.13 -0.43 -1.96
C8 2.25 1.19 -0.50 3.62 -1.47 2.41
O9 1.67 1.95 -1.44 0.25 1.08 -0.39
C10 0.36 2.19 -1.12 -3.26 0.19 -1.82
H11 -4.29 0.42 1.25 1.28 -0.30 -0.21
H12 -4.45 -1.13 0.37 2.19 0.84 0.40
H13 -1.82 0.35 1.21 0.55 0.69 0.43
H14 -2.28 -2.22 -0.36 -0.52 -0.55 -0.05
H15 0.06 -2.45 -0.53 -0.14 -0.24 -0.17
H16 0.28 0.15 1.15 0.38 -0.48 -0.83
H17 2.60 -0.62 1.65 -0.90 -0.50 -1.35
H18 2.23 -2.16 0.70 0.14 0.39 -0.41
H19 1.84 -0.86 -1.38 -0.20 1.09 0.84
H20 2.24 1.62 0.60 -0.50 -0.38 -1.69
H21 3.38 1.19 -0.73 -1.55 -0.14 0.16
H22 -0.26 1.26 -1.25 0.44 0.72 0.07
H23 -0.04 2.95 -1.84 0.36 -0.70 0.53
H24 0.12 2.57 -0.14 0.64 0.13 0.65

Bond to hydrogen, length, relaxed length, force on H away from its neighbour:
C1–H11 1.11 1.08 -1.02
C1–H12 1.17 1.08 -2.16
C2–H13 1.06 1.08 0.98
C3–H14 1.07 1.09 0.69
C4–H15 1.09 1.08 0.22
C5–H16 1.11 1.09 -0.99
C6–H17 1.14 1.09 -1.68
C6–H18 1.09 1.08 -0.34
C7–H19 1.12 1.08 -1.31
C8–H20 1.18 1.10 -1.71
C8–H21 1.15 1.09 -1.55
C10–H22 1.13 1.09 -0.85
C10–H23 1.12 1.09 -0.94
C10–H24 1.08 1.09 0.49